**Geometry, calculated (isolated molecules, Å, at the energy minimum)**

26
C8H12N2O3S
O -0.40 0.58 -2.04
C -0.29 -0.65 1.36
H -1.68 -2.07 2.19
O 3.22 2.05 -1.12
H -2.40 -0.55 -1.23
C -2.27 -0.25 -0.19
H 0.35 0.76 -2.64
C 1.09 -0.60 1.56
H -2.75 1.46 1.06
C 0.11 0.19 -0.85
C -0.80 -0.26 0.12
C -2.88 1.13 0.02
N 3.90 -0.24 -1.64
H 3.62 -1.14 -2.02
C -1.19 -1.13 2.46
H -1.96 -0.40 2.69
O 2.10 0.80 -2.95
H -0.61 -1.31 3.37
H -3.94 1.12 -0.20
C 1.46 0.22 -0.53
N 1.96 -0.18 0.65
H -2.78 -0.99 0.43
H -2.40 1.86 -0.62
S 2.69 0.84 -1.64
H 1.51 -0.91 2.51
H 4.33 -0.32 -0.73

Structure: CCc1c(C)cnc(S(N)(=O)=O)c1O

20
C6H11NO2
H 1.65 3.02 -2.71
O -0.09 -2.46 3.09
O 1.52 1.45 -3.95
H -1.26 -2.81 1.42
N -0.24 -0.34 1.26
C 1.65 1.93 -2.62
H 1.52 0.49 -3.92
H 1.69 0.51 -0.28
H 0.61 -1.97 2.65
C 0.70 0.77 -0.63
H -2.34 -0.57 1.46
C -1.26 -2.23 2.34
C -0.42 0.32 0.19
H -0.47 1.72 -2.09
H -2.10 -2.56 2.95
C -1.41 -0.75 2.01
H 2.61 1.63 -2.18
C 0.53 1.47 -1.76
H -1.43 0.59 -0.16
H -1.44 -0.19 2.94

Structure: OC/C=C/C=N/CCO